Relaxed molecules, calculated positions (Å). Atoms in no particular order

H1: at (-1.634, 1.481, 0.406)
H2: at (0.569, -0.964, -2.691)
O3: at (1.989, 0.363, -0.211)
C4: at (-0.360, 0.250, -0.738)
O5: at (-1.179, -0.146, -1.541)
H6: at (0.114, 1.649, 0.784)
H7: at (-2.003, -1.148, 1.708)
H8: at (-1.103, 0.522, 3.194)
C9: at (1.137, -0.018, -0.990)
H10: at (0.369, -1.053, 2.105)
C11: at (-0.687, 0.958, 0.526)
Si12: at (-0.860, -0.254, 1.965)
H13: at (2.292, -0.937, -2.390)
N14: at (1.356, -0.700, -2.127)

Bonds of each atom but hydrogen, with their lengths:
O3: C9 1.216
C4: O5 1.213, C9 1.542, C11 1.485
O5: C4 1.213
C9: O3 1.216, C4 1.542, N14 1.344
C11: H1 1.088, C4 1.485, H6 1.089, Si12 1.889
Si12: H7 1.474, H8 1.474, H10 1.473, C11 1.889
N14: H2 1.004, C9 1.344, H13 1.001

Double bonds: O3=C9, C4=O5

SMILES: NC(=O)C(=O)C[SiH3]

Atoms in the order of the SMILES: N14, C9, O3, C4, O5, C11, Si12

H1: at (-2.653, -0.173, -1.405)
H2: at (0.172, -2.728, -1.126)
C3: at (0.408, 1.489, 1.574)
N4: at (2.254, 2.923, 0.922)
C5: at (1.357, 1.892, 0.634)
H6: at (-0.035, -2.988, 0.610)
H7: at (-1.172, 0.130, 2.046)
H8: at (0.339, 2.009, 2.520)
C9: at (-0.370, -0.272, 0.101)
H10: at (2.167, 1.496, -1.316)
C11: at (1.434, 1.199, -0.577)
C12: at (-1.288, -1.435, -0.201)
C13: at (-0.557, -2.765, -0.319)
H14: at (1.919, 3.586, 1.599)
O15: at (-2.049, -1.769, -2.465)
H16: at (-1.254, -3.571, -0.540)
H17: at (2.624, 3.386, 0.109)
H18: at (-2.029, -1.484, 0.604)
C19: at (-2.064, -1.106, -1.457)
C20: at (0.581, 0.138, -0.836)
C21: at (-0.441, 0.425, 1.304)
H22: at (0.658, -0.381, -1.784)

Bonds of each atom but hydrogen, with their lengths:
C3: C5 1.395, H8 1.082, C21 1.388
N4: C5 1.397, H14 1.005, H17 1.006
C5: C3 1.395, N4 1.397, C11 1.397
C9: C12 1.512, C20 1.397, C21 1.392
C11: C5 1.397, H10 1.082, C20 1.386
C12: C9 1.512, C13 1.522, H18 1.095, C19 1.513
C13: H2 1.088, H6 1.089, C12 1.522, H16 1.088
O15: C19 1.207
C19: H1 1.105, C12 1.513, O15 1.207
C20: C9 1.397, C11 1.386, H22 1.084
C21: C3 1.388, H7 1.083, C9 1.392

Double bond: O15=C19
Aromatic bonds: C3:C5, C3:C21, C5:C11, C9:C20, C9:C21, C11:C20

SMILES: C[C@H](C=O)c1ccc(N)cc1

Atoms in the order of the SMILES: C13, C12, C19, O15, C9, C20, C11, C5, N4, C3, C21

H1: at (-0.271, 1.245, -2.062)
C2: at (0.432, -1.604, -0.045)
H3: at (-0.103, 2.052, 1.934)
H4: at (1.056, 0.940, -0.920)
H5: at (0.953, -1.836, 0.867)
H6: at (0.196, 2.491, -0.908)
C7: at (0.083, 1.416, -1.046)
H8: at (-1.581, -1.537, 0.631)
H9: at (-1.399, -1.263, -1.083)
C10: at (-0.953, -1.042, -0.112)
N11: at (1.109, -1.785, -1.134)
N12: at (1.674, -1.941, -2.116)
H13: at (0.828, 0.580, 1.608)
C14: at (-0.179, 0.991, 1.701)
P15: at (-1.152, 0.791, 0.157)
H16: at (-0.693, 0.505, 2.529)

Bonds of each atom but hydrogen, with their lengths:
C2: H5 1.076, C10 1.496, N11 1.295
C7: H1 1.089, H4 1.090, H6 1.090, P15 1.834
C10: C2 1.496, H8 1.092, H9 1.091, P15 1.863
N11: C2 1.295, N12 1.144
N12: N11 1.144
C14: H3 1.089, H13 1.092, P15 1.836, H16 1.089
P15: C7 1.834, C10 1.863, C14 1.836

Double bonds: C2=N11, N11=N12

SMILES: CP(C)CC=[N+]=[N-]

Atoms in the order of the SMILES: C14, P15, C7, C10, C2, N11, N12